**Computed tautomers (gas phase, 298.15 K, ±0.016 to 0.04 eV)**

tautomer A: tautomer B | ΔH (A to B) (eV) | ΔG (A to B) (eV)
O=C(O)c1cncc(NS(=O)(=O)C2CCCCC2)n1: O=C(O)c1cncc(=NS(=O)(=O)C2CCCCC2)[nH]1 | 0.303 | 0.283
O=C(O)c1cncc2c(C=NO)cncc12: O=NC=c1cncc2c1=CNC=C2C(=O)O | 1.495 | 1.509
O=C(O)c1cncc2c(C=NO)cncc12: O=C(O)C1C=NC=c2c1cncc2=C=NO | 2.521 | 2.465
O=C(O)c1cncc2c(C=NO)cncc12: ON=C=c1cncc2c(=C(O)O)cncc12 | 2.886 | 2.859
O=C(O)c1cncc2c(C=NO)cncc12: O=NC=c1cncc2c(=C(O)O)cncc12 | 2.695 | 2.702
O=C(O)c1cnn[nH]1: O=C(O)c1c[nH]nn1 | 0.003 | 0.011
O=C(O)c1cnn[nH]1: O=C(O)C1C=NN=N1 | 1.273 | 1.252
O=C(O)c1cnn[nH]1: O=C(O)c1cn[nH]n1 | -0.081 | -0.084
O=C(O)c1cnn[nH]1: OC(O)=C1C=NN=N1 | 1.234 | 1.242
O=C(O)c1n[nH]cc1C=C(C=NO)Sc1cccc(S)c1: O=NCC(=CC1=CN=NC1=C(O)O)Sc1cccc(S)c1 | 2.148 | 2.108
O=C(O)c1n[nH]cc1C=C(C=NO)Sc1cccc(S)c1: ON=CC(=CC1=CN=NC1=C(O)O)Sc1cccc(S)c1 | 1.408 | 1.381
O=C(O)c1n[nH]cc1C=C(C=NO)Sc1cccc(S)c1: O=C(O)c1[nH]ncc1C=C(C=NO)Sc1cccc(S)c1 | -0.014 | -0.018
O=C(O)c1n[nH]cc1C=C(C=NO)Sc1cccc(S)c1: O=NC=C(C=c1cn[nH]c1=C(O)O)Sc1cccc(S)c1 | 2.552 | 2.515